# Conformers of Cc1cccc([C@@H](C[C@@H](C)c2ccncc2)O[Si](C)(C)C)c1, calculated (isolated molecules, atoms numbered as in the SMILES, hydrogens last, machine-learned potential, ±0.4 kJ/mol)

| conformer | shape | ΔE (kJ/mol) |
| --- | --- | --- |
| 1 | C5-C6-C7-C8 108°; C6-C7-C8-C9 -60°; C7-C8-C9-C10 179°; C8-C9-C11-C12 -52°; C6-C7-O17-Si18 83° | 0.0 |
| 2 | C5-C6-C7-C8 72°; C6-C7-C8-C9 76°; C7-C8-C9-C10 173°; C8-C9-C11-C12 131°; C6-C7-O17-Si18 95° | 1.7 |
| 3 | C5-C6-C7-C8 98°; C6-C7-C8-C9 -170°; C7-C8-C9-C10 169°; C8-C9-C11-C12 130°; C6-C7-O17-Si18 83° | 2.6 |
| 4 | C5-C6-C7-C8 111°; C6-C7-C8-C9 178°; C7-C8-C9-C10 59°; C8-C9-C11-C12 108°; C6-C7-O17-Si18 69° | 3.4 |
| 5 | C5-C6-C7-C8 -80°; C6-C7-C8-C9 -179°; C7-C8-C9-C10 65°; C8-C9-C11-C12 -67°; C6-C7-O17-Si18 85° | 4.4 |